**Conformers (computed, isolated molecules, atoms numbered as in the SMILES, hydrogens last, machine-learned potential, ±0.4 kJ/mol)**

Nc1ccc(CC(=O)C[C@H](O)CC(=O)O)cc1

conformer	shape	ΔE (kJ/mol)
1	H18-N1-C2-C3 -29°; C4-C5-C6-C7 -103°; C5-C6-C7-O8 -125°; C6-C7-C9-C10 -120°; C7-C9-C10-O11 -74°; hydrogen bond O11-H···O8 2.11 Å	0.0
2	H18-N1-C2-C3 -157°; C4-C5-C6-C7 -68°; C5-C6-C7-O8 104°; C6-C7-C9-C10 -176°; C7-C9-C10-O11 -61°; hydrogen bond O11-H···O8 2.07 Å	5.4
3	H18-N1-C2-C3 26°; C4-C5-C6-C7 63°; C5-C6-C7-O8 -103°; C6-C7-C9-C10 -166°; C7-C9-C10-O11 -63°; hydrogen bond O11-H···O8 2.07 Å	9.4
4	H18-N1-C2-C3 27°; C4-C5-C6-C7 -93°; C5-C6-C7-O8 7°; C6-C7-C9-C10 -167°; C7-C9-C10-O11 -62°; hydrogen bond O11-H···O8 2.04 Å	10.0
5	H18-N1-C2-C3 -26°; C4-C5-C6-C7 -108°; C5-C6-C7-O8 -127°; C6-C7-C9-C10 153°; C7-C9-C10-O11 55°; hydrogen bond O11-H···O8 1.92 Å	11.5

Nc1ccc(CC(=O)C[C@H](O)CF)cc1

conformer	shape	ΔE (kJ/mol)
1	H16-N1-C2-C3 -27°; C4-C5-C6-C7 68°; C5-C6-C7-O8 -102°; C6-C7-C9-C10 -163°; C7-C9-C10-O11 -63°; hydrogen bond O11-H···O8 2.05 Å	0.0
2	H16-N1-C2-C3 157°; C4-C5-C6-C7 67°; C5-C6-C7-O8 -101°; C6-C7-C9-C10 -164°; C7-C9-C10-O11 -62°; hydrogen bond O11-H···O8 2.05 Å	0.4
3	H16-N1-C2-C3 -157°; C4-C5-C6-C7 -110°; C5-C6-C7-O8 -122°; C6-C7-C9-C10 157°; C7-C9-C10-O11 61°; hydrogen bond O11-H···O8 1.99 Å	2.7
4	H16-N1-C2-C3 -27°; C4-C5-C6-C7 -111°; C5-C6-C7-O8 -102°; C6-C7-C9-C10 -164°; C7-C9-C10-O11 -172°	5.1

Nc1ccc(CC(=O)C[C@H](O)CO)cc1

conformer	shape	ΔE (kJ/mol)
1	H16-N1-C2-C3 -157°; C4-C5-C6-C7 -114°; C5-C6-C7-O8 -103°; C6-C7-C9-C10 -162°; C7-C9-C10-O11 -59°; hydrogen bond O11-H···O8 1.98 Å	0.0
2	H16-N1-C2-C3 -157°; C4-C5-C6-C7 67°; C5-C6-C7-O8 -106°; C6-C7-C9-C10 -164°; C7-C9-C10-O11 -63°; hydrogen bond O11-H···O8 2.06 Å; hydrogen bond O13-H···O11 2.24 Å	1.8
3	H16-N1-C2-C3 156°; C4-C5-C6-C7 66°; C5-C6-C7-O8 -117°; C6-C7-C9-C10 125°; C7-C9-C10-O11 53°; hydrogen bond O11-H···O8 1.89 Å	5.7
4	H16-N1-C2-C3 26°; C4-C5-C6-C7 64°; C5-C6-C7-O8 -122°; C6-C7-C9-C10 160°; C7-C9-C10-O11 57°; hydrogen bond O11-H···O8 1.96 Å; hydrogen bond O13-H···O11 2.24 Å	8.5
5	H16-N1-C2-C3 -156°; C4-C5-C6-C7 66°; C5-C6-C7-O8 -103°; C6-C7-C9-C10 -154°; C7-C9-C10-O11 64°; hydrogen bond O11-H···O13 2.05 Å; hydrogen bond O13-H···O8 1.82 Å	8.8

Nc1ccc(CC(=O)C[C@H](O)OC(F)(F)F)cc1

conformer	shape	ΔE (kJ/mol)
1	H19-N1-C2-C3 -26°; C4-C5-C6-C7 -112°; C5-C6-C7-O8 -118°; C6-C7-C9-C10 145°; C7-C9-C10-O11 60°; hydrogen bond O11-H···O8 1.92 Å	0.0
2	H19-N1-C2-C3 157°; C4-C5-C6-C7 -107°; C5-C6-C7-O8 -124°; C6-C7-C9-C10 141°; C7-C9-C10-O11 60°; hydrogen bond O11-H···O8 1.91 Å	5.1
3	H19-N1-C2-C3 -27°; C4-C5-C6-C7 67°; C5-C6-C7-O8 -8°; C6-C7-C9-C10 136°; C7-C9-C10-O11 60°; hydrogen bond O11-H···O8 1.91 Å	5.3
4	H19-N1-C2-C3 157°; C4-C5-C6-C7 -108°; C5-C6-C7-O8 -126°; C6-C7-C9-C10 150°; C7-C9-C10-O11 -72°	7.4
5	H19-N1-C2-C3 -157°; C4-C5-C6-C7 110°; C5-C6-C7-O8 119°; C6-C7-C9-C10 -158°; C7-C9-C10-O11 -172°	7.8

O=C(CB(O)O)CC(O)O

conformer	shape	ΔE (kJ/mol)
1	O1-C2-C3-B4 -64°; C2-C3-B4-O5 -142°; C3-B4-O5-H13 -179°; C3-B4-O6-H14 -4°; O1-C2-C7-C8 82°; hydrogen bond O6-H···O1 2.10 Å	0.0
2	O1-C2-C3-B4 -36°; C2-C3-B4-O5 -157°; C3-B4-O5-H13 -178°; C3-B4-O6-H14 -3°; O1-C2-C7-C8 78°; hydrogen bond O6-H···O1 1.92 Å	0.6
3	O1-C2-C3-B4 -24°; C2-C3-B4-O5 17°; C3-B4-O5-H13 -2°; C3-B4-O6-H14 1°; O1-C2-C7-C8 -69°; hydrogen bond O5-H···O1 1.89 Å	13.9
4	O1-C2-C3-B4 -45°; C2-C3-B4-O5 -153°; C3-B4-O5-H13 2°; C3-B4-O6-H14 -2°; O1-C2-C7-C8 -84°; hydrogen bond O6-H···O1 1.96 Å	20.3
5	O1-C2-C3-B4 107°; C2-C3-B4-O5 -136°; C3-B4-O5-H13 -179°; C3-B4-O6-H14 177°; O1-C2-C7-C8 -50°; hydrogen bond O9-H···O6 2.12 Å	22.6